**Bond strengths of O=CCNS(=O)(=O)c1cccc(C(F)(F)F)c1, calculated (gas phase, 298.15 K, machine-learned potential, ±3 kJ/mol)**

bond	radicals formed	bond dissociation enthalpy (kJ/mol)
C-C	[CH]=O + [CH2]NS(=O)(=O)c1cccc(C(F)(F)F)c1	330
C-N	[CH2]C=O + [NH]S(=O)(=O)c1cccc(C(F)(F)F)c1	347
N-S	[NH]CC=O + O=[S](=O)c1cccc(C(F)(F)F)c1	314
C-S	O=CCN[S](=O)=O + FC(F)(F)c1c[c]ccc1	356
C-C	O=CCNS(=O)(=O)c1c[c]ccc1 + F[C](F)F	460
C-F	O=CCNS(=O)(=O)c1cccc([C](F)F)c1 + [F]	497
C-H	O=[C]CNS(=O)(=O)c1cccc(C(F)(F)F)c1 + [H]	379
C-H	O=C[CH]NS(=O)(=O)c1cccc(C(F)(F)F)c1 + [H]	341
N-H	O=CC[N]S(=O)(=O)c1cccc(C(F)(F)F)c1 + [H]	440
C-H	O=CCNS(=O)(=O)c1[c]ccc(C(F)(F)F)c1 + [H]	481
C-H	O=CCNS(=O)(=O)c1c[c]cc(C(F)(F)F)c1 + [H]	477
C-H	O=CCNS(=O)(=O)c1cc[c]c(C(F)(F)F)c1 + [H]	480
C-H	O=CCNS(=O)(=O)c1[c]c(C(F)(F)F)ccc1 + [H]	482